# Computed geometry (isolated molecules, Å, at the energy minimum)

18
C4H9BFNO2
H -0.680 1.643 -2.960
H 1.022 -2.912 0.716
O -0.161 1.195 -2.294
C 0.833 -0.175 0.376
H -0.677 -3.277 0.433
H 0.090 -1.480 -1.131
H -1.134 -0.863 -0.044
F 1.252 1.400 2.216
B -0.186 1.777 -1.053
C 0.383 0.898 1.293
H -0.631 0.936 1.671
H -1.408 3.281 -1.433
C -0.113 -1.250 -0.084
N 0.648 1.206 -0.049
H 1.874 -0.466 0.471
O -0.920 2.882 -0.714
C 0.012 -2.505 0.770
H -0.204 -2.289 1.815

Structure: CC[C@@H]1[C@@H](F)[N@]1B(O)O

51
C13H30ClN5O2
H 4.055 -0.765 -0.682
H -3.574 -1.938 -1.962
C -1.544 -0.719 -0.858
H 1.216 2.076 1.706
N 1.684 -1.379 1.923
H 3.672 2.331 1.195
H -2.564 1.193 -3.441
C -3.078 -1.257 -2.652
H -2.076 2.005 1.255
C -0.132 0.868 2.432
H -1.078 1.010 2.952
H -0.506 -2.175 -2.076
N 2.771 2.003 0.864
H -3.464 0.093 2.097
H -3.834 -0.821 -3.305
C 0.585 -1.936 -0.246
H -3.959 -0.282 0.446
H -4.463 1.226 1.195
H 4.926 0.728 -0.284
H -2.131 -1.484 -0.342
H 3.215 0.103 1.455
C -2.410 1.235 0.560
H -2.714 1.758 -0.347
H 1.032 -1.808 2.567
H 0.054 -2.752 0.248
N -2.424 -0.200 -1.907
C -1.201 0.374 0.166
H -1.314 1.544 -2.251
O 1.681 0.119 0.073
N 2.705 -2.297 1.524
H 1.815 2.229 -0.848
C -0.262 -1.373 -1.378
H 1.959 3.579 -0.009
H -2.392 -1.843 -3.282
H -1.046 0.286 -3.472
H 2.332 -3.235 1.426
C -3.637 0.519 1.112
O 0.264 2.116 1.936
C -0.374 -0.190 1.334
C -1.796 0.744 -2.811
H 0.586 0.470 3.152
Cl -1.300 -1.508 2.211
N 2.499 2.786 -0.341
C 3.957 0.312 -0.561
H 3.386 -2.315 2.271
H -0.491 1.060 -0.305
C 0.931 -0.871 0.797
H 0.329 -0.635 -1.923
C 2.934 0.589 0.525
H 3.650 0.754 -1.505
H 1.525 -2.325 -0.636

Structure: CC[C@@H]1[C@@H](N(C)C)CC[C@@](NN)(O[C@@H](C)NN)[C@@]1(Cl)CO

51
C13H30ClN5O2
C -0.850 1.224 -0.418
C 0.247 -0.819 -1.386
H -3.691 1.029 -0.627
H -2.157 -0.299 -3.785
H 0.751 -0.912 3.835
H -1.497 3.047 -1.327
H 1.326 0.842 -3.324
H 0.687 -2.380 0.042
C 0.520 1.567 -3.132
H -1.013 -2.008 -0.142
C -0.023 -1.561 -0.096
Cl -0.428 1.893 2.136
H -3.967 2.683 -1.165
H -2.984 1.062 1.326
C 0.050 -0.646 1.135
N 2.695 -1.004 2.843
N 3.756 -1.881 3.204
H -2.506 -1.673 1.263
H -2.266 0.044 2.567
H 3.692 0.852 1.014
C -1.912 2.318 -0.630
H 0.285 -2.331 2.195
C -2.330 0.212 1.495
H -1.234 0.738 -4.876
O -2.902 -0.906 0.838
H 3.393 -2.824 3.212
H -1.805 -0.293 -1.596
H 0.822 2.202 -2.302
H -2.057 2.849 0.311
H 2.337 -1.878 1.016
C -1.171 0.121 -3.980
C 3.621 -0.180 0.671
H 4.518 -1.848 2.534
N -0.218 -0.897 3.530
C 2.479 -0.863 1.401
N -0.305 -1.505 2.246
H 2.921 -0.090 3.220
H -0.478 -0.707 -4.195
H 4.574 -0.679 0.848
H 0.424 2.196 -4.017
H 0.257 -1.525 -2.218
N -0.762 0.947 -2.862
H 1.226 -0.339 -1.346
H -3.151 1.539 -2.223
C -0.923 0.570 0.995
O 1.355 -0.049 1.201
C -0.843 0.227 -1.586
H 3.438 -0.177 -0.402
H -0.776 -1.455 4.160
H 0.128 1.711 -0.418
C -3.257 1.855 -1.187

Structure: CC[C@@H]1[C@@H](N(C)C)CC[C@@](NN)(O[C@@H](C)NN)[C@]1(Cl)CO

51
C13H30ClN5O2
H 1.934 -1.718 2.196
Cl 0.484 0.599 1.920
H 0.544 1.312 -2.135
H 0.613 3.039 -0.595
C -0.677 -0.180 0.762
C -0.201 -1.598 0.382
H -0.554 5.147 0.072
H 0.845 3.718 1.522
H 0.023 -1.187 -2.221
H -1.436 -2.605 1.781
H 1.234 -2.684 -0.778
H -3.157 1.686 -0.970
H -0.563 4.580 -2.194
C -0.023 -4.041 1.122
H -0.946 -1.903 -0.361
H -0.579 3.385 2.206
C -1.986 -0.207 1.581
H -2.104 3.820 -1.771
C 2.690 -1.897 1.443
C 1.118 -1.640 -0.439
H 1.040 -4.177 0.934
N -1.762 0.298 -1.452
C -0.743 0.752 -0.497
H -3.704 0.371 -1.807
C -0.469 3.218 -0.526
C 0.582 0.665 -1.257
H 3.630 -1.499 1.824
N -3.089 0.677 -1.066
H 2.816 -2.981 1.304
N -0.773 4.236 0.447
H 1.719 -0.795 -2.352
H -1.745 -0.592 2.569
C -0.379 -2.614 1.520
H -1.534 0.752 -2.332
N 2.366 -1.202 0.208
H 1.388 1.012 -0.613
H 4.415 -1.170 -0.140
H 3.560 -2.372 -1.122
H -3.326 -0.532 0.281
H -0.560 -4.332 0.217
O -1.091 2.046 -0.021
C 0.869 -0.774 -1.675
H 0.164 -2.322 2.417
H 3.465 -0.643 -1.514
H -0.853 2.905 -2.637
C -1.033 3.652 -1.867
H -0.310 -4.733 1.912
O -2.983 -1.034 1.039
C 3.498 -1.357 -0.696
N -0.086 4.097 1.684
H -2.328 0.823 1.698

Structure: CC[C@@H]1[C@H](N(C)C)CC[C@](NN)(O[C@@H](C)NN)[C@@]1(Cl)CO